**Calculated bonds broken and formed (isolated molecules, 298.15 K, bond dissociation enthalpies in kcal/mol, machine-learned potential, ±0.5 kcal/mol)**

C=C(C)C(Cl)CC + hydrogen, [H][H] -> methane, C + C=CC(Cl)CC
Broken: C-C in C=C(C)C(Cl)CC 99.7, H-H in hydrogen, [H][H] 104.1
Formed: C-H in methane, C 104.7, C-H in C=CC(Cl)CC 108.0
ΔH = 203.8 - 212.7 = -8.9 kcal/mol

O=C(O)CCC(O)Br + ammonia, N -> NCCC(O)Br + formic acid, O=CO
Broken: C-C in O=C(O)CCC(O)Br 94.1, N-H in ammonia, N 107.2
Formed: C-N in NCCC(O)Br 87.1, C-H in formic acid, O=CO 98.4
ΔH = 201.3 - 185.5 = 15.8 kcal/mol

N#CCCOC=CBr + hydrogen, [H][H] -> CCC#N + OC=CBr
Broken: C-O in N#CCCOC=CBr 61.0, H-H in hydrogen, [H][H] 104.1
Formed: C-H in CCC#N 102.9, O-H in OC=CBr 84.8
ΔH = 165.1 - 187.7 = -22.6 kcal/mol